## Computed heats of reaction (gas phase, 298.15 K, ±2 to 5 kJ/mol)

reaction: type | heat of reaction (kJ/mol) | Gibbs energy of reaction (kJ/mol)
Clc1ccc(C2=CCCC2)cc1 + hydrogen chloride, Cl -> Clc1ccc(C2(Cl)CCCC2)cc1: addition of hydrogen chloride to the C=C bond | -42.2 | 3.8
Clc1ccc(C2=CCCC2)cc1 + bromine, BrBr -> Clc1ccc(C2(Br)CCCC2Br)cc1: addition of bromine to the C=C bond | -103.1 | -52.3
Clc1ccc(C2=CCCC2)cc1 + chlorine, ClCl -> Clc1ccc(C2=CCCC2Cl)cc1 + hydrogen chloride, Cl: chlorination of a saturated carbon | -130.9 | -127.4
Clc1ccc(C2=CCCC2)cc1 + nitric acid, O[N+](=O)[O-] -> O=[N+]([O-])c1cc(Cl)ccc1C1=CCCC1 + water, O: nitration of the aromatic ring with nitric acid | -103.8 | -97.2
Clc1ccc(C2=CCCC2)cc1 + hydrogen, [H][H] -> (4-chlorophenyl)cyclopentane, Clc1ccc(C2CCCC2)cc1: hydrogenation of the C=C bond | -93.3 | -56.5
Clc1ccc(C2=CCCC2)cc1 + chlorine, ClCl -> Clc1ccc(C2=CCCC2)c(Cl)c1 + hydrogen chloride, Cl: chlorination of the aromatic ring | -111.7 | -109.3
Clc1ccc(C2=CCCC2)cc1 + water, O -> OC1CCCC1c1ccc(Cl)cc1: addition of water to the C=C bond | -22.4 | 25.1
Clc1ccc(C2=CCCC2)cc1 + hydrogen bromide, Br -> Clc1ccc(C2CCCC2Br)cc1: addition of hydrogen bromide to the C=C bond | -46.7 | 0.5
C=Cc1ccc2c(OC)c[nH]c2c1 + hydrogen chloride, Cl -> COc1c[nH]c2cc(C(C)Cl)ccc12: addition of hydrogen chloride to the C=C bond | -60.6 | -14.7
C=Cc1ccc2c(OC)c[nH]c2c1 + nitric acid, O[N+](=O)[O-] -> C=Cc1cc2[nH]cc(OC)c2cc1[N+](=O)[O-] + water, O: nitration of the aromatic ring with nitric acid | -116.2 | -108.9
C=Cc1ccc2c(OC)c[nH]c2c1 + hydrogen, [H][H] -> CCc1ccc2c(OC)c[nH]c2c1: hydrogenation of the C=C bond | -117.3 | -81.7
C=Cc1ccc2c(OC)c[nH]c2c1 + water, O -> COc1c[nH]c2cc(CCO)ccc12: addition of water to the C=C bond | -33.4 | 14.6
C=Cc1ccc2c(OC)c[nH]c2c1 + methane, C -> ethylene, C=C + COc1c[nH]c2cc(C)ccc12: exchange of groups with methane | 29.4 | 23.7
C=Cc1ccc2c(OC)c[nH]c2c1 + chlorine, ClCl -> C=Cc1cc(Cl)c2c(OC)c[nH]c2c1 + hydrogen chloride, Cl: chlorination of the aromatic ring | -117.6 | -115.0
C=Cc1ccc2c(OC)c[nH]c2c1 + hydrogen chloride, Cl -> COc1c[nH]c2cc(CCCl)ccc12: addition of hydrogen chloride to the C=C bond | -55.2 | -10.6
C=Cc1ccc2c(OC)c[nH]c2c1 + bromine, BrBr -> COc1c[nH]c2cc(C(Br)CBr)ccc12: addition of bromine to the C=C bond | -114.2 | -64.2
COC1CCC([Si](C)(C)C)C1 + chlorine, ClCl -> COC1CCC([Si](C)(C)C)C1Cl + hydrogen chloride, Cl: chlorination of a saturated carbon | -132.5 | -131.4
COC1CCC([Si](C)(C)C)C1 + chlorine, ClCl -> COC1CCC([Si](C)(C)CCl)C1 + hydrogen chloride, Cl: chlorination of a saturated carbon | -109.0 | -107.8
CSCC(C(C)=O)C(=O)NCN + methane, C -> CC(=O)C(C)C(=O)NCN + dimethyl sulfide, CSC: exchange of groups with methane | 12.3 | 4.7
CSCC(C(C)=O)C(=O)NCN + hydrogen cyanide, C#N -> CSCC(C(=O)NCN)C(C)(O)C#N: addition of hydrogen cyanide to the carbonyl group | -48.4 | 3.4
CSCC(C(C)=O)C(=O)NCN + hydroxylamine, NO -> CSCC(C(=O)NCN)C(C)=NO + water, O: oxime formation | -41.0 | -36.6
CSCC(C(C)=O)C(=O)NCN + hydrogen, [H][H] -> CSCC(C(=O)NCN)C(C)O: hydrogenation of the C=O bond | -63.6 | -24.8
CSCC(C(C)=O)C(=O)NCN + hydrogen peroxide, OO -> CC(=O)C(CS(C)=O)C(=O)NCN + water, O: oxidation of the sulfur atom with hydrogen peroxide | -230.0 | -221.2
CSCC(C(C)=O)C(=O)NCN + chlorine, ClCl -> CSCC(C(C)=O)C(=O)NC(N)Cl + hydrogen chloride, Cl: chlorination of a saturated carbon | -131.6 | -128.4
CSCC(C(C)=O)C(=O)NCN + methane, C -> CC(=O)CC(=O)NCN + CCSC: exchange of groups with methane | 14.0 | 3.3
CSCC(C(C)=O)C(=O)NCN + water, O -> CSCC(C(=O)NCN)C(C)(O)O: hydration of the carbonyl group | -35.7 | 15.9
CC(OB(O)c1ccccc1)c1cnc2ncnnc2c1 + chlorine, ClCl -> CC(Cl)(OB(O)c1ccccc1)c1cnc2ncnnc2c1 + hydrogen chloride, Cl: chlorination of a saturated carbon | -124.5 | -120.2
CC(OB(O)c1ccccc1)c1cnc2ncnnc2c1 + nitric acid, O[N+](=O)[O-] -> CC(OB(O)c1ccccc1)c1cnc2ncnnc2c1[N+](=O)[O-] + water, O: nitration of the aromatic ring with nitric acid | -86.3 | -78.6
CC(OB(O)c1ccccc1)c1cnc2ncnnc2c1 + methane, C -> CCOB(O)c1ccccc1 + Cc1cnc2ncnnc2c1: exchange of groups with methane | 26.3 | 8.8
CC(OB(O)c1ccccc1)c1cnc2ncnnc2c1 + nitric acid, O[N+](=O)[O-] -> CC(OB(O)c1ccc([N+](=O)[O-])cc1)c1cnc2ncnnc2c1 + water, O: nitration of the aromatic ring with nitric acid | -123.0 | -116.3
CC(OB(O)c1ccccc1)c1cnc2ncnnc2c1 + chlorine, ClCl -> OB(OC(CCl)c1cnc2ncnnc2c1)c1ccccc1 + hydrogen chloride, Cl: chlorination of a saturated carbon | -105.2 | -102.1
CC(OB(O)c1ccccc1)c1cnc2ncnnc2c1 + chlorine, ClCl -> CC(OB(O)c1ccccc1)c1cc2nncnc2nc1Cl + hydrogen chloride, Cl: chlorination of the aromatic ring | -120.3 | -116.9
CC(OB(O)c1ccccc1)c1cnc2ncnnc2c1 + chlorine, ClCl -> CC(OB(O)c1ccccc1)c1cnc2ncnnc2c1Cl + hydrogen chloride, Cl: chlorination of the aromatic ring | -96.4 | -93.5
FCOCC(F)(F)F + methane, C -> CCOCF + fluoroform, FC(F)F: exchange of groups with methane | 18.0 | 10.6
FCOCC(F)(F)F + chlorine, ClCl -> FC(Cl)OCC(F)(F)F + hydrogen chloride, Cl: chlorination of a saturated carbon | -128.9 | -125.3
FCOCC(F)(F)F + chlorine, ClCl -> FCOC(Cl)C(F)(F)F + hydrogen chloride, Cl: chlorination of a saturated carbon | -114.8 | -111.4
FCOCC(F)(F)F + methane, C -> CC(F)(F)F + COCF: exchange of groups with methane | -3.6 | -9.3
CSC(CCC(N)=O)CC(N)=O + chlorine, ClCl -> CSC(CCC(N)=O)C(Cl)C(N)=O + hydrogen chloride, Cl: chlorination of a saturated carbon | -112.2 | -106.1
CSC(CCC(N)=O)CC(N)=O + hydrogen peroxide, OO -> CS(=O)C(CCC(N)=O)CC(N)=O + water, O: oxidation of the sulfur atom with hydrogen peroxide | -230.4 | -218.6
CSC(CCC(N)=O)CC(N)=O + water, O -> CSC(CCC(N)=O)CC(=O)O + ammonia, N: hydrolysis of the C(=O)-N bond | 18.7 | 18.5
CSC(CCC(N)=O)CC(N)=O + methane, C -> CCC(N)=O + CSC(C)CC(N)=O: exchange of groups with methane | 25.9 | 10.7
CSC(CCC(N)=O)CC(N)=O + chlorine, ClCl -> CSC(CC(N)=O)CC(Cl)C(N)=O + hydrogen chloride, Cl: chlorination of a saturated carbon | -114.1 | -109.6
CSC(CCC(N)=O)CC(N)=O + methane, C -> acetamide, CC(N)=O + CSC(C)CCC(N)=O: exchange of groups with methane | 21.8 | 6.6
CSC(CCC(N)=O)CC(N)=O + water, O -> CSC(CCC(=O)O)CC(N)=O + ammonia, N: hydrolysis of the C(=O)-N bond | 16.3 | 17.6